Calculated conformers (isolated molecules, atoms numbered as in the SMILES, hydrogens last, ±0.1 kcal/mol):

**CC#C[C@H]1COC(=O)[C@H]1CCO**

conformer	shape	energy above the lowest (kcal/mol)
1	C7-C9-C10-C11 -50°; C9-C10-C11-O12 -47°; C10-C11-O12-H24 82°; hydrogen bond O12-H···O8 2.15 Å	0.00
2	C7-C9-C10-C11 -69°; C9-C10-C11-O12 83°; C10-C11-O12-H24 -52°; hydrogen bond O12-H···O8 1.87 Å	0.42
3	C7-C9-C10-C11 -170°; C9-C10-C11-O12 -57°; C10-C11-O12-H24 -49°	0.54
4	C7-C9-C10-C11 -177°; C9-C10-C11-O12 56°; C10-C11-O12-H24 68°	0.87
5	C7-C9-C10-C11 180°; C9-C10-C11-O12 56°; C10-C11-O12-H24 177°	0.91

**CC#C[C@H]1COC(=O)[C@@H]1CCO**

conformer	shape	energy above the lowest (kcal/mol)
1	C7-C9-C10-C11 69°; C9-C10-C11-O12 -82°; C10-C11-O12-H24 54°; hydrogen bond O12-H···O8 1.88 Å	0.00
2	C7-C9-C10-C11 -175°; C9-C10-C11-O12 -55°; C10-C11-O12-H24 83°	0.57
3	C7-C9-C10-C11 90°; C9-C10-C11-O12 -47°; C10-C11-O12-H24 -30°; hydrogen bond O12-H···O8 1.99 Å	0.74
4	C7-C9-C10-C11 74°; C9-C10-C11-O12 63°; C10-C11-O12-H24 -170°	1.42
5	C7-C9-C10-C11 -44°; C9-C10-C11-O12 92°; C10-C11-O12-H24 -54°; hydrogen bond O12-H···O8 1.96 Å	1.67

**CC#C[C@H]1COC(=O)[C@@H]1Cc1ccccc1**

conformer	shape	energy above the lowest (kcal/mol)
1	C7-C9-C10-C11 -70°; C9-C10-C11-C12 -96°	0.00
2	C7-C9-C10-C11 178°; C9-C10-C11-C12 -75°	0.95
3	C7-C9-C10-C11 -64°; C9-C10-C11-C12 79°	1.51
4	C7-C9-C10-C11 89°; C9-C10-C11-C12 -86°	2.32
5	C7-C9-C10-C11 -180°; C9-C10-C11-C12 -70°	2.71

**CC#C[C@H]1COC(=O)[C@@H]1F**

conformer	shape	energy above the lowest (kcal/mol)
1	differs in other angles	0.00
2	differs in other angles	0.37